**Calculated bond strengths of [SiH3]OCC1CCC1 (isolated molecules, 298.15 K, ±1.8 kJ/mol)**

{"bond": "O-Si", "radicals_formed": "[SiH3] + [O]CC1CCC1", "bond_dissociation_enthalpy_kj_per_mol": 468}
{"bond": "C-O", "radicals_formed": "[O][SiH3] + [CH2]C1CCC1", "bond_dissociation_enthalpy_kj_per_mol": 401}
{"bond": "C-C", "radicals_formed": "[CH2]O[SiH3] + [CH]1CCC1", "bond_dissociation_enthalpy_kj_per_mol": 371}
{"bond": "Si-H", "radicals_formed": "[SiH2]OCC1CCC1 + [H] (hydrogen atom)", "bond_dissociation_enthalpy_kj_per_mol": 388}
{"bond": "C-H", "radicals_formed": "[SiH3]O[CH]C1CCC1 + [H] (hydrogen atom)", "bond_dissociation_enthalpy_kj_per_mol": 395}
{"bond": "C-H", "radicals_formed": "[SiH3]OC[C]1CCC1 + [H] (hydrogen atom)", "bond_dissociation_enthalpy_kj_per_mol": 417}
{"bond": "C-H", "radicals_formed": "[SiH3]OCC1[CH]CC1 + [H] (hydrogen atom)", "bond_dissociation_enthalpy_kj_per_mol": 421}
{"bond": "C-H", "radicals_formed": "[SiH3]OCC1C[CH]C1 + [H] (hydrogen atom)", "bond_dissociation_enthalpy_kj_per_mol": 418}